Geometry, calculated (gas phase, Å, at the energy minimum)

32
C11H20O
C 0.0390 2.1371 0.9618
O -2.1038 2.9935 1.5313
C 1.2411 -2.3647 1.1688
H 1.2295 -3.0050 2.0523
H 2.2813 -2.0640 1.0107
C -0.1437 -1.0571 -1.0426
C 0.3753 -0.2647 0.1520
H -0.2408 -3.5440 0.1521
H -1.6434 1.6244 -1.6276
H 1.4081 0.0385 -0.0811
C -0.5009 0.9845 0.1306
C 0.7610 -3.1529 -0.0503
C 0.3980 -1.1110 1.4110
H 0.1743 1.8183 1.9981
H -1.4839 0.7106 0.5236
H -1.1594 -1.3897 -0.7886
H 0.7919 -0.5501 2.2611
H -0.9459 -0.2540 -2.9192
H 0.0358 2.1226 -1.6508
H 0.3117 -2.8624 -2.1497
H -0.9979 3.7130 -0.0714
H 1.4083 -4.0162 -0.2130
H -0.6279 -1.3990 1.6644
C 0.7051 -2.2857 -1.3096
C -0.2389 0.0074 -2.1327
H 1.0223 2.4281 0.5791
H -0.3888 4.1630 1.5299
H 1.7168 -1.9681 -1.5839
H 0.7399 0.1258 -2.6031
C -0.8543 3.3584 0.9540
H -2.6772 3.7605 1.5219
C -0.6328 1.3029 -1.3789

Structure: OCC[C@H]1CC[C@H]2CCCC[C@H]12

32
C11H20O
H -0.2358 0.6150 4.0870
H 2.5362 1.7132 -0.0434
C -0.4300 0.9063 3.0510
H 1.1185 -0.3593 2.3190
C -0.8321 -0.2832 -2.5125
H 1.6169 1.2968 2.6207
C 1.4206 0.5319 -1.5328
H -1.3231 -2.3380 -2.9355
H 1.8046 1.2492 -2.2574
C -0.3390 -1.2985 0.2145
H -1.2548 0.2931 2.6746
H -1.5483 2.4345 3.5191
H 0.3078 -2.1122 -2.3386
C -1.1792 -2.0760 -0.7932
H 0.3185 2.0701 0.6766
H 1.7636 -0.4526 -1.8529
C -0.7253 -1.7757 -2.2163
H -1.4511 0.5347 0.2405
H -1.1159 -3.1465 -0.5912
C 0.8097 0.6839 2.2125
H -0.4399 -0.0620 -3.5080
H -0.4244 1.6159 -1.6176
H 2.4825 -0.0027 0.2988
C -0.1173 0.5758 -1.4745
H -1.8912 -0.0093 -2.5259
H 0.7038 -1.6209 0.1270
O -0.7707 2.2872 2.9797
C 0.6193 1.0219 0.7422
H -2.2309 -1.7924 -0.6828
C 1.8982 0.8315 -0.0948
C -0.4388 0.2092 -0.0177
H -0.6522 -1.5408 1.2321

Structure: OCC[C@H]1CC[C@H]2CCCC[C@@H]12